# Computed deprotonation enthalpies (isolated molecules, 298.15 K, machine-learned potential, ±1.9 kJ/mol)

## FC(F)PCS

{"ion_formed": "FC(F)PC[S-]", "atom": "S", "deprotonation_enthalpy_kj_per_mol": 1419.4}

## NS(=O)(=O)c1cncs1

{"ion_formed": "[NH-]S(=O)(=O)c1cncs1", "atom": "N", "deprotonation_enthalpy_kj_per_mol": 1400.2}